Calculated isomers of C10H8F3NO2S (gas phase, 298.15 K, ±0.7 kcal/mol)

isomer	relative enthalpy (kcal/mol)
CS(=O)(=O)c1cccc2cc(C(F)(F)F)[nH]c12	0.0
CS(=O)(=O)c1cc2cccc(C(F)(F)F)c2[nH]1	2.7
O=C(CS)O/N=C/c1ccc(C(F)(F)F)cc1	33.1